A relaxed molecule: calculated positions (Å); atoms in the order of the SMILES, hydrogens last

31
C11H17O2P
C -1.688 -3.810 2.121
O -2.013 -2.444 2.288
C -1.103 -1.534 1.849
C 0.128 -1.863 1.283
C 0.979 -0.846 0.857
C 0.628 0.492 0.991
C 1.519 1.580 0.446
O 2.891 1.352 0.762
C 1.452 1.677 -1.071
P -0.236 2.055 -1.727
C -0.907 0.364 -1.987
C 0.255 2.414 -3.462
C -0.599 0.804 1.577
C -1.462 -0.195 1.999
H -2.535 -4.368 2.505
H -1.537 -4.054 1.069
H -0.792 -4.075 2.687
H 0.430 -2.892 1.167
H 1.932 -1.101 0.414
H 1.192 2.536 0.868
H 2.955 1.218 1.711
H 2.109 2.493 -1.385
H 1.837 0.753 -1.510
H -0.185 -0.281 -2.493
H -1.181 -0.088 -1.035
H -1.805 0.439 -2.601
H -0.639 2.498 -4.078
H 0.786 3.364 -3.507
H 0.893 1.629 -3.873
H -0.889 1.841 1.688
H -2.416 0.038 2.450

Bonds of each atom but hydrogen, with their lengths:
C1: O2 1.414, H15 1.085, H16 1.090, H17 1.092
O2: C1 1.414, C3 1.360
C3: O2 1.360, C4 1.394, C14 1.394
C4: C3 1.394, C5 1.393, H18 1.079
C5: C4 1.393, C6 1.390, H19 1.081
C6: C5 1.390, C7 1.508, C13 1.395
C7: C6 1.508, O8 1.426, C9 1.522, H20 1.095
O8: C7 1.426, H21 0.961
C9: C7 1.522, P10 1.850, H22 1.094, H23 1.093
P10: C9 1.850, C11 1.838, C12 1.839
C11: P10 1.838, H24 1.092, H25 1.089, H26 1.090
C12: P10 1.839, H27 1.089, H28 1.089, H29 1.092
C13: C6 1.395, C14 1.386, H30 1.082
C14: C3 1.394, C13 1.386, H31 1.081

Aromatic bonds: C3:C4, C3:C14, C4:C5, C5:C6, C6:C13, C13:C14

C7 [C@@H]: H20, O8, C9 clockwise seen from C6

SMILES: COc1ccc([C@@H](O)CP(C)C)cc1